# Bond lengths and angles of COB(O)[C@H]1CC[C@@H](S(C)(=O)=O)[C@@](S)(Sc2nncn2B(O)O)C1 (calculated, isolated molecules, atoms numbered as in the SMILES, hydrogens last)

| bond | length (Å) |
| --- | --- |
| C1-O2 | 1.423 |
| O2-B3 | 1.364 |
| B3-O4 | 1.354 |
| B3-C5 | 1.597 |
| C5-C6 | 1.529 |
| C6-C7 | 1.523 |
| C7-C8 | 1.531 |
| C8-S9 | 1.814 |
| S9-C10 | 1.765 |
| S9=O11 | 1.432 |
| S9=O12 | 1.442 |
| C8-C13 | 1.541 |
| C13-S14 | 1.832 |
| C13-S15 | 1.854 |
| S15-C16 | 1.739 |
| C16:N17 | 1.312 |
| N17:N18 | 1.378 |
| N18:C19 | 1.305 |
| C19:N20 | 1.369 |
| N20-B21 | 1.483 |
| B21-O22 | 1.359 |
| B21-O23 | 1.336 |
| C13-C24 | 1.538 |
| C24-C5 | 1.528 |
| N20:C16 | 1.373 |

| angle | value (degrees) |
| --- | --- |
| C1-O2-B3 | 118.8 |
| O2-B3-O4 | 118.3 |
| O2-B3-C5 | 115.3 |
| O4-B3-C5 | 125.9 |
| B3-C5-C6 | 113.9 |
| B3-C5-C24 | 117.7 |
| C6-C5-C24 | 109.2 |
| C5-C6-C7 | 110.6 |
| C6-C7-C8 | 110.7 |
| C7-C8-S9 | 109.4 |
| C7-C8-C13 | 113.1 |
| S9-C8-C13 | 113.0 |
| C8-S9-C10 | 102.6 |
| C8-S9-O11 | 109.3 |